## Length of the N:N bond by substituent (calculated, gas phase)

{"substituent": "4-pyridyl", "molecule": "C=C(C)c1cc(-c2ccncc2)[nH]n1", "length_of_the_n_n_bond_angstrom": 1.340}
{"substituent": "4-cyanophenyl", "molecule": "C=C(C)c1cc(-c2ccc(C#N)cc2)[nH]n1", "length_of_the_n_n_bond_angstrom": 1.341}
{"substituent": "dihydroxyboryl", "molecule": "C=C(C)c1cc(B(O)O)[nH]n1", "length_of_the_n_n_bond_angstrom": 1.333}
{"substituent": "methylsulfonyl", "molecule": "C=C(C)c1cc(S(C)(=O)=O)[nH]n1", "length_of_the_n_n_bond_angstrom": 1.333}
{"substituent": "H", "molecule": "C=C(C)c1cc[nH]n1", "length_of_the_n_n_bond_angstrom": 1.342}
{"substituent": "cyclopropyl", "molecule": "C=C(C)c1cc(C2CC2)[nH]n1", "length_of_the_n_n_bond_angstrom": 1.344}